Calculated electron affinities of radicals (isolated molecules, 298.15 K, machine-learned potential, ±0.5 kcal/mol)

radical,anion,electron affinity (kcal/mol)
CC(C)C([N]C(=O)c1ccccc1)N(C)C,CC(C)C([N-]C(=O)c1ccccc1)N(C)C,70.2
C=C[CH]C(=O)CN,C=C[CH-]C(=O)CN,45.3
C=CCC(=O)[CH]N,C=CCC(=O)[CH-]N,28.3
C=CCC(=O)C[NH],C=CCC(=O)C[NH-],31.7
CC(C)(C)c1cccc(O[CH]C#N)c1,CC(C)(C)c1cccc(O[CH-]C#N)c1,39.0
CCc1ccc(B([O])O)cc1,CCc1ccc(B([O-])O)cc1,75.6